# Calculated reaction thermochemistry (gas phase, 298.15 K, machine-learned potential, ±3 kJ/mol)

{"reaction": "COC(=O)COC(=O)C(O)C(=O)OC + methane, C = COC(=O)C(O)C(=O)OC + methyl acetate, COC(C)=O", "reaction_enthalpy_kj_per_mol": 11}
{"reaction": "COC(=O)COC(=O)C(O)C(=O)OC + chlorine, ClCl = COC(=O)C(O)C(=O)OCC(=O)OCCl + hydrogen chloride, Cl", "reaction_enthalpy_kj_per_mol": -108}
{"reaction": "COC(=O)COC(=O)C(O)C(=O)OC + water, O = methanol, CO + COC(=O)COC(=O)C(O)C(=O)O", "reaction_enthalpy_kj_per_mol": 23}
{"reaction": "COC(=O)COC(=O)C(O)C(=O)OC + methane, C = COC(=O)COC(=O)CO + methyl acetate, COC(C)=O", "reaction_enthalpy_kj_per_mol": 3}
{"reaction": "COC(=O)COC(=O)C(O)C(C)C = COC(=O)COC(=O)C=C(C)C + water, O", "reaction_enthalpy_kj_per_mol": 33}
{"reaction": "COC(=O)COC(=O)C(O)C(C)C + water, O = CC(C)C(O)C(=O)O + COC(=O)CO", "reaction_enthalpy_kj_per_mol": 8}
{"reaction": "COC(=O)COC(=O)C(O)C(C)C + chlorine, ClCl = COC(=O)COC(=O)C(O)C(C)CCl + hydrogen chloride, Cl", "reaction_enthalpy_kj_per_mol": -117}
{"reaction": "COC(=O)COC(=O)C(O)C(C)C + methane, C = CCOC(=O)C(O)C(C)C + methyl formate, COC=O", "reaction_enthalpy_kj_per_mol": 25}
{"reaction": "COC(=O)COC(=O)C(O)C(F)(F)F + methane, C = CCOC(=O)C(O)C(F)(F)F + methyl formate, COC=O", "reaction_enthalpy_kj_per_mol": 21}
{"reaction": "COC(=O)COC(=O)C(O)C(F)(F)F + water, O = methanol, CO + O=C(O)COC(=O)C(O)C(F)(F)F", "reaction_enthalpy_kj_per_mol": 23}
{"reaction": "COC(=O)COC(=O)C(O)C(F)(F)F + methane, C = COC(=O)C(O)C(F)(F)F + methyl acetate, COC(C)=O", "reaction_enthalpy_kj_per_mol": 5}
{"reaction": "COC(=O)COC(=O)C(O)C(F)(F)F + water, O = COC(=O)CO + O=C(O)C(O)C(F)(F)F", "reaction_enthalpy_kj_per_mol": 8}
{"reaction": "COC(=O)COC(=O)C(O)C(N)=O + methane, C = acetamide, CC(N)=O + COC(=O)COC(=O)CO", "reaction_enthalpy_kj_per_mol": 25}
{"reaction": "COC(=O)COC(=O)C(O)C(N)=O + water, O = COC(=O)COC(=O)C(O)C(=O)O + ammonia, N", "reaction_enthalpy_kj_per_mol": 25}
{"reaction": "COC(=O)COC(=O)C(O)C(N)=O + water, O = COC(=O)CO + NC(=O)C(O)C(=O)O", "reaction_enthalpy_kj_per_mol": -7}
{"reaction": "COC(=O)COC(=O)C(O)C(N)=O + methane, C = CC(O)C(N)=O + COC(=O)COC=O", "reaction_enthalpy_kj_per_mol": 36}
{"reaction": "COC(=O)COC(=O)C(O)C=O + hydroxylamine, NO = COC(=O)COC(=O)C(O)C=NO + water, O", "reaction_enthalpy_kj_per_mol": -46}
{"reaction": "COC(=O)COC(=O)C(O)C=O + methane, C = CC(O)C=O + COC(=O)COC=O", "reaction_enthalpy_kj_per_mol": 22}
{"reaction": "COC(=O)COC(=O)C(O)C=O + methane, C = COC(=O)C(O)C=O + methyl acetate, COC(C)=O", "reaction_enthalpy_kj_per_mol": 10}
{"reaction": "COC(=O)COC(=O)C(O)C=O + hydrogen, [H][H] = COC(=O)COC(=O)C(O)CO", "reaction_enthalpy_kj_per_mol": -93}
{"reaction": "COC(=O)COC(=O)C(O)CN = COC(=O)COC(=O)C=CN + water, O", "reaction_enthalpy_kj_per_mol": -12}
{"reaction": "COC(=O)COC(=O)C(O)CN + methane, C = CC(O)CN + COC(=O)COC=O", "reaction_enthalpy_kj_per_mol": 32}
{"reaction": "COC(=O)COC(=O)C(O)CN + water, O = methanol, CO + NCC(O)C(=O)OCC(=O)O", "reaction_enthalpy_kj_per_mol": 15}
{"reaction": "COC(=O)COC(=O)C(O)CN + chlorine, ClCl = NCC(O)C(=O)OCC(=O)OCCl + hydrogen chloride, Cl", "reaction_enthalpy_kj_per_mol": -114}